Bonds broken and formed, calculated (gas phase, 298.15 K, bond dissociation enthalpies in kJ/mol, machine-learned potential, ±2 kJ/mol)

C1Oc2nsnc21 + ClCl (chlorine) -> ClC1Oc2nsnc21 + Cl (hydrogen chloride): ΔH -112.0 kJ/mol
  broken: C-H in C1Oc2nsnc21 406.3, Cl-Cl in ClCl (chlorine) 242.0
  formed: C-Cl in ClC1Oc2nsnc21 329.2, H-Cl in Cl (hydrogen chloride) 431.1

C=C(Br)CP(C)c1nnsn1 + ClCl (chlorine) -> Cl (hydrogen chloride) + C=C(Br)CP(CCl)c1nnsn1: ΔH -107.4 kJ/mol
  broken: H-C in C=C(Br)CP(C)c1nnsn1 413.7, Cl-Cl in ClCl (chlorine) 242.0
  formed: H-Cl in Cl (hydrogen chloride) 431.1, C-Cl in C=C(Br)CP(CCl)c1nnsn1 332.0